# Reaction thermochemistry (computed, gas phase, 298.15 K, ±1.5 to 4 kJ/mol)

reaction	type	reaction enthalpy (kJ/mol)
CSCC(=O)C=C(O)B(O)O + C=CC=C (1,3-butadiene) -> CSCC(=O)C1CC=CCC1(O)B(O)O	Diels-Alder reaction with 1,3-butadiene	-107.7
CSCC(=O)C=C(O)B(O)O + O (water) -> CSCC(=O)C(O)C(O)B(O)O	addition of water to the C=C bond	23.2
CSCC(=O)C=C(O)B(O)O + Cl (hydrogen chloride) -> CSCC(=O)CC(O)(Cl)B(O)O	addition of hydrogen chloride to the C=C bond	-8.0
CSCC(=O)C=C(O)B(O)O + C (methane) -> C=C(O)B(O)O + CSCC(C)=O	exchange of groups with methane	58.5
CSCC(=O)C=C(O)B(O)O + Br (hydrogen bromide) -> CSCC(=O)C(Br)C(O)B(O)O	addition of hydrogen bromide to the C=C bond	-5.3
CSCC(=O)C=C(O)B(O)O + ClCl (chlorine) -> CSC(Cl)C(=O)C=C(O)B(O)O + Cl (hydrogen chloride)	chlorination of a saturated carbon	-106.7
CSCC(=O)C=C(O)B(O)O + C (methane) -> CCSC + O=CC=C(O)B(O)O	exchange of groups with methane	42.5
CSCC(=O)C=C(O)B(O)O + O (water) -> CSCC(=O)CC(O)(O)B(O)O	addition of water to the C=C bond	9.8
C=C=CN + Br (hydrogen bromide) -> C=C(Br)CN	addition of hydrogen bromide to the C=C bond	-110.7
C=C=CN + Cl (hydrogen chloride) -> C=CC(N)Cl	addition of hydrogen chloride to the C=C bond	-119.0
C=C=CN + C=CC=C (1,3-butadiene) -> C=C1CC=CCC1N	Diels-Alder reaction with 1,3-butadiene	-215.0
C=C=CN + [H][H] (hydrogen) -> C=CCN	hydrogenation of the C=C bond	-157.7
C=C=CN + Cl (hydrogen chloride) -> CC(Cl)=CN	addition of hydrogen chloride to the C=C bond	-138.3
C=C=CN + BrBr (bromine) -> NC=C(Br)CBr	addition of bromine to the C=C bond	-186.7
C=C=CN + BrBr (bromine) -> C=C(Br)C(N)Br	addition of bromine to the C=C bond	-171.8
CC(=O)NCC(=N)c1ccc([N+](=O)[O-])cc1 + ClCl (chlorine) -> CC(=O)NCC(=N)c1ccc([N+](=O)[O-])c(Cl)c1 + Cl (hydrogen chloride)	chlorination of the aromatic ring	-92.0
CC(=O)NCC(=N)c1ccc([N+](=O)[O-])cc1 + C (methane) -> CCNC(C)=O + N=Cc1ccc([N+](=O)[O-])cc1	exchange of groups with methane	24.6
CC(=O)NCC(=N)c1ccc([N+](=O)[O-])cc1 + O[N+](=O)[O-] (nitric acid) -> CC(=O)NCC(=N)c1ccc([N+](=O)[O-])c([N+](=O)[O-])c1 + O (water)	nitration of the aromatic ring with nitric acid	-79.4
CC(=O)NCC(=N)c1ccc([N+](=O)[O-])cc1 + [H][H] (hydrogen) -> CC(=O)NCC(N)c1ccc([N+](=O)[O-])cc1	hydrogenation of the C=N bond	-92.2
CC(=O)NCC(=N)c1ccc([N+](=O)[O-])cc1 + ClCl (chlorine) -> CC(=O)NCC(=N)c1ccc([N+](=O)[O-])cc1Cl + Cl (hydrogen chloride)	chlorination of the aromatic ring	-110.4
CC(=O)NCC(=N)c1ccc([N+](=O)[O-])cc1 + ClCl (chlorine) -> N=C(CNC(=O)CCl)c1ccc([N+](=O)[O-])cc1 + Cl (hydrogen chloride)	chlorination of a saturated carbon	-110.9
CC(=O)NCC(=N)c1ccc([N+](=O)[O-])cc1 + O[N+](=O)[O-] (nitric acid) -> CC(=O)NCC(=N)c1ccc([N+](=O)[O-])cc1[N+](=O)[O-] + O (water)	nitration of the aromatic ring with nitric acid	-103.4
CC(=O)NCC(=N)c1ccc([N+](=O)[O-])cc1 + ClCl (chlorine) -> CC(=O)NC(Cl)C(=N)c1ccc([N+](=O)[O-])cc1 + Cl (hydrogen chloride)	chlorination of a saturated carbon	-124.1